Tautomers, calculated (gas phase, 298.15 K, ±1.2 to 4 kJ/mol):

tautomer A: tautomer B; ΔH (A to B) (kJ/mol); ΔG (A to B) (kJ/mol); B at equilibrium (%)
NC1=C(Cl)NOC1=C(Cl)N=O: Nc1c(Cl)noc1C(Cl)=NO; -132.4; -132.9; >99
N=C1C(Cl)=NOC1=C(Cl)NO: Nc1c(Cl)noc1C(Cl)=NO; -91.1; -93.3; >99
Nc1c(Cl)noc1C(Cl)N=O: Nc1c(Cl)noc1C(Cl)=NO; -86.6; -84.4; >99
N=C1C(=C(Cl)N=O)ONC1Cl: Nc1c(Cl)noc1C(Cl)=NO; -183.4; -183.5; >99
NC1=C2OCCCC=C2C=C(NCC2CCNN2)C1S: Nc1c(S)c(NCC2CCNN2)cc2c1OCCCC2; -103.7; -101.6; >99
N=C1C2OCCC=CC2=CC(NCC2CCNN2)C1S: Nc1c(S)c(NCC2CCNN2)cc2c1OCCCC2; -172.5; -171.6; >99
NC1=C2OCCC=CC2=CC(NCC2CCNN2)C1S: Nc1c(S)c(NCC2CCNN2)cc2c1OCCCC2; -135.7; -133.7; >99
NC1C(=S)C(=NCC2CCNN2)C=C2CCCCOC21: Nc1c(S)c(NCC2CCNN2)cc2c1OCCCC2; -139.6; -142.0; >99
NC1C(=O)NC=C1S: Nc1c(S)c[nH]c1O; 20.9; 20.3; <1
N=C1C(=O)NCC1S: Nc1c(S)c[nH]c1O; 33.7; 31.9; <1
N=C1C(S)=CNC1O: Nc1c(S)c[nH]c1O; -38.2; -39.4; >99
NC1C(=S)C=NC1O: Nc1c(S)c[nH]c1O; -61.1; -63.3; >99
Nc1cnc(C(Sc2cccnn2)S(N)(=O)=O)[nH]1: Nc1c[nH]c(C(Sc2cccnn2)S(N)(=O)=O)n1; -14.8; -13.0; >99
Nc1cnc(C=NO)[nH]1: Nc1c[nH]c(C=NO)n1; -10.0; -9.2; 98
N=C1CNC(=C=NO)N1: Nc1c[nH]c(C=NO)n1; -183.7; -178.7; >99
N=C1CNC(CN=O)=N1: Nc1c[nH]c(C=NO)n1; -123.6; -120.3; >99
Nc1cnc(CN=O)[nH]1: Nc1c[nH]c(C=NO)n1; -97.6; -91.7; >99
NC1=C(C=NO)C=NC1: Nc1c[nH]cc1C=NO; -23.7; -22.0; >99
N=C1CNC=C1C=NO: Nc1c[nH]cc1C=NO; -49.0; -49.1; >99
NC1=CN=CC1=CNO: Nc1c[nH]cc1C=NO; -84.4; -86.3; >99
N=C1CN=CC1CN=O: Nc1c[nH]cc1C=NO; -139.7; -137.9; >99
Nc1cn[nH]c1F: Nc1c[nH]nc1F; -17.9; -18.7; >99
Nc1cn[nH]n1: Nc1c[nH]nn1; 17.2; 17.1; <1
Nc1cnn[nH]1: Nc1c[nH]nn1; -8.2; -7.2; 95
N=c1cn[nH][nH]1: Nc1c[nH]nn1; -90.8; -92.4; >99
N=C1C=C(C(F)F)C(O)=CC1Oc1nccnn1: Nc1cc(C(F)F)c(O)cc1Oc1nccnn1; -113.5; -113.6; >99
N=C1C=C(C(F)F)C(=O)CC1Oc1nccnn1: Nc1cc(C(F)F)c(O)cc1Oc1nccnn1; -63.2; -62.4; >99
NC1=C(Oc2nccnn2)CC(=O)C(C(F)F)=C1: Nc1cc(C(F)F)c(O)cc1Oc1nccnn1; -64.6; -61.2; >99
NC1=CC(=CC(O)=C2CSCc3cccnc32)NN=N1: Nc1cc(CC(=O)C2CSCc3cccnc32)nnn1; -33.5; -33.7; >99
N=c1cc(CC(=O)C2CSCc3cccnc32)[nH]nn1: Nc1cc(CC(=O)C2CSCc3cccnc32)nnn1; -57.4; -56.3; >99
Nc1cc(CC(=O)C2=C3NC=CC=C3CSC2)nnn1: Nc1cc(CC(=O)C2CSCc3cccnc32)nnn1; -18.3; -17.9; >99
N=c1cc(CC(=O)C2CSCc3cccnc32)nn[nH]1: Nc1cc(CC(=O)C2CSCc3cccnc32)nnn1; -39.9; -40.0; >99
NC1=NC(Br)=C(CO)C1: Nc1cc(CO)c(Br)[nH]1; -6.8; -9.9; 98
NC1=CC(CO)C(Br)=N1: Nc1cc(CO)c(Br)[nH]1; -26.4; -32.0; >99
N=C1CC(CO)C(Br)=N1: Nc1cc(CO)c(Br)[nH]1; -9.6; -14.2; >99
N=C1CC(CO)=C(Br)N1: Nc1cc(CO)c(Br)[nH]1; -22.4; -24.9; >99
N=c1cc(Cl)c2occc2[nH]1: Nc1cc(Cl)c2occc2n1; -65.1; -64.1; >99